Geometry (calculated, isolated molecules, Å, at the energy minimum)

46
C17H23N3O2S
C 2.9971 0.1478 -2.0982
C 0.6173 -4.1948 0.4106
H -1.4490 6.4484 0.3350
H -3.8400 -1.3732 -1.1997
H 0.7971 -3.2417 2.3537
N 0.3217 -1.9084 0.7824
O -2.6922 4.4394 -0.3005
H 3.7001 -0.3846 -2.7278
C -3.2822 -2.0113 -0.5168
H -0.4146 -0.0660 1.3685
C 1.4438 1.8015 -1.8916
H -0.7560 4.3843 -2.2470
O -1.6152 3.6675 1.8147
C 1.0670 -3.0460 1.3015
C 2.8498 -0.2325 -0.7486
H 1.7361 0.8565 2.1520
H -3.3225 -3.0296 -0.9031
H 0.7115 -5.1583 0.9069
H -1.8499 -0.4953 -0.0203
H -1.0045 -3.8736 -1.0123
C 1.7300 -0.0032 1.4793
C -1.8450 -1.5299 -0.3693
C -0.3706 3.3039 -0.4131
C 0.3968 -0.7407 1.6359
C 1.2343 1.5054 -0.5207
H -1.3361 -1.5330 -1.3357
N 2.3247 1.1189 -2.6736
H 0.2568 -1.0123 2.6949
H 0.1297 2.1115 1.2596
C -1.0443 -2.4028 0.5828
H -0.4258 5.8797 1.5455
H 1.2256 -4.2205 -0.4915
H 3.4313 -1.0595 -0.3643
N -0.8141 5.7197 0.6275
H -1.5506 -4.5227 0.5248
H -1.5684 -2.4429 1.5551
C 0.7125 2.8533 -2.5025
H 2.1412 -2.8669 1.2600
C -0.1851 3.5923 -1.7847
H 0.8910 3.0408 -3.5513
C 1.9624 0.4294 0.0611
C 0.3104 2.2936 0.2107
S -1.5336 4.2457 0.5108
C -0.8412 -3.8378 0.0647
H 2.5487 -0.6525 1.7899
H -3.7961 -1.9995 0.4451
SMILES: CC[C@H]1CCCN1CCc1ccnc2ccc(S(N)(=O)=O)cc12